## Reaction enthalpies from bond strengths, computed (gas phase, 298.15 K, bond dissociation enthalpies in kJ/mol, ±2 kJ/mol)

CC(CC(=O)O)C1CC1 + hydrogen peroxide, OO -> hydroxycyclopropane, OC1CC1 + CC(O)CC(=O)O
Broken: C-C in CC(CC(=O)O)C1CC1 409.7, O-O in hydrogen peroxide, OO 209.5
Formed: C-O in hydroxycyclopropane, OC1CC1 429.6, C-O in CC(O)CC(=O)O 409.5
ΔH = 619.2 - 839.1 = -219.9 kJ/mol